Computed geometry (isolated molecules, Å, at the energy minimum)

CC(=O)O[C@@]1(OCC#N)CNCS[C@@H]1/C=N/O, C9H13N3O4S

Rotational constants (GHz): 0.537, 0.399, 0.298

30
CC(=O)O[C@@]1(OCC#N)CNCS[C@@H]1/C=N/O C9H13N3O4S
C -1.8030 -1.2557 2.8250
C -0.8330 -1.1947 1.6889
O 0.0562 -1.9772 1.4870
O -1.1285 -0.1347 0.8913
C -0.3661 0.2307 -0.2661
O -0.7746 -0.4822 -1.4014
C -0.5736 -1.8819 -1.4420
C -1.7211 -2.5919 -0.8504
N -2.6327 -3.1274 -0.3840
C -0.8367 1.6584 -0.5587
N -0.5559 2.6190 0.4875
C 0.8489 2.7566 0.7587
S 1.6815 1.2254 1.3166
C 1.1593 0.1457 -0.0483
C 1.9054 0.4437 -1.3077
N 2.5686 -0.5053 -1.8379
O 3.2276 -0.0659 -2.9902
H -2.8040 -1.3963 2.4214
H -1.7861 -0.3192 3.3780
H -1.5439 -2.0853 3.4721
H -0.5022 -2.1502 -2.4931
H 0.3372 -2.1927 -0.9355
H -0.3704 1.9909 -1.4864
H -1.9103 1.6052 -0.7264
H -1.0483 2.3527 1.3307
H 1.3473 3.1255 -0.1373
H 1.0115 3.4744 1.5591
H 1.4340 -0.8530 0.2728
H 1.9056 1.4343 -1.7538
H 3.7071 -0.8490 -3.2700

CC(=O)O[C@@]1(OCC#N)CNCS[C@@H]1/C=N\O, C9H13N3O4S

Rotational constants (GHz): 0.485, 0.459, 0.323

30
CC(=O)O[C@@]1(OCC#N)CNCS[C@@H]1/C=N\O C9H13N3O4S
C 1.0699 -1.9094 -2.5831
C 0.2115 -0.9205 -1.8579
O -0.7888 -0.4083 -2.2859
O 0.7395 -0.6838 -0.6328
C 0.1087 0.1853 0.3270
O 0.9429 0.1191 1.4435
C 2.0620 0.9712 1.4921
C 3.0316 0.7546 0.4019
N 3.7983 0.6284 -0.4539
C -0.0511 1.5868 -0.2612
N -0.5572 2.5068 0.7511
C -1.9373 2.1921 1.0815
S -2.0498 0.6409 1.9921
C -1.2311 -0.4230 0.7644
C -1.0279 -1.7572 1.4192
N -1.2283 -2.9028 0.8970
O -1.6450 -2.8064 -0.4378
H 0.6994 -2.0359 -3.5939
H 2.1017 -1.5646 -2.5902
H 1.0385 -2.8573 -2.0493
H 1.7548 2.0174 1.4960
H 2.5537 0.7509 2.4358
H 0.9178 1.9311 -0.6224
H -0.7135 1.4974 -1.1250
H -0.5166 3.4496 0.3840
H -2.3389 2.9518 1.7485
H -2.5758 2.1217 0.1928
H -1.8571 -0.5267 -0.1190
H -0.6813 -1.7871 2.4433
H -1.8307 -3.7221 -0.6576

CC(=O)O[C@@]1(OCC#N)CNCS[C@H]1/C=N\O, C9H13N3O4S

Rotational constants (GHz): 0.462, 0.409, 0.308

30
CC(=O)O[C@@]1(OCC#N)CNCS[C@H]1/C=N\O C9H13N3O4S
C 3.3391 1.4113 0.1335
C 2.2386 0.4177 -0.0753
O 2.2763 -0.5112 -0.8398
O 1.1804 0.7167 0.7087
C -0.0585 -0.0286 0.6201
O 0.0812 -1.3044 1.1629
C 0.3122 -2.4244 0.3158
C 0.4843 -3.5802 1.1978
N 0.6180 -4.5094 1.8710
C -0.9396 0.7235 1.6236
N -2.2948 0.2307 1.7257
C -3.0134 0.3326 0.4868
S -2.3060 -0.6324 -0.8969
C -0.6011 0.0130 -0.8163
C -0.5099 1.3925 -1.3934
N -0.3672 1.6647 -2.6331
O -0.3147 0.5046 -3.4064
H 3.0159 2.3790 -0.2473
H 3.5457 1.5229 1.1948
H 4.2252 1.0840 -0.3977
H -0.5508 -2.6066 -0.3266
H 1.2056 -2.2922 -0.2897
H -0.9659 1.7794 1.3533
H -0.4474 0.6405 2.5907
H -2.2837 -0.7285 2.0498
H -3.0648 1.3802 0.1910
H -4.0271 -0.0437 0.6017
H -0.0236 -0.6489 -1.4554
H -0.5645 2.2655 -0.7572
H -0.1892 0.8517 -4.2922